A relaxed molecule: computed positions (bohr); atoms in no particular order

{"atoms": ["C", "H", "O", "H", "C", "C", "H", "H", "C", "H", "H", "H", "O", "C", "H", "H", "H", "H", "O", "H", "N", "H", "C"],
 "positions": [[-1.038, 2.407, 1.167], [2.819, -6.089, 4.3], [-0.555, -0.127, 1.662], [-4.346, 5.007, -5.157], [0.752, -5.109, -0.152], [-1.578, 2.936, -1.6], [0.957, -4.586, -2.129], [-2.698, 2.969, 2.247], [2.199, -4.141, 4.055], [0.287, -3.956, 4.823], [-1.116, 5.714, -5.675], [3.46, -2.92, 5.129], [-1.499, 1.417, -3.287], [-2.735, 6.079, -4.466], [0.525, 3.635, 1.755], [2.184, -0.519, -1.098], [-3.164, 8.079, -4.41], [-1.251, -4.974, 0.355], [-2.172, 5.381, -1.911], [3.307, 0.233, 2.006], [2.346, -3.488, 1.392], [1.362, -7.062, 0.078], [1.948, -0.888, 0.917]]}

Bonds of each atom but hydrogen, with their lengths:
C1: O3 2.627, C6 2.868, H8 2.059, H15 2.073
O3: C1 2.627, C23 2.720
C5: H7 2.055, H18 2.071, N21 2.748, H22 2.059
C6: C1 2.868, O13 2.271, O19 2.535
C9: H2 2.059, H10 2.069, H12 2.058, N21 2.746
O13: C6 2.271
C14: H4 2.055, H11 2.053, H17 2.046, O19 2.708
O19: C6 2.535, C14 2.708
N21: C5 2.748, C9 2.746, C23 2.673
C23: O3 2.720, H16 2.062, H20 2.071, N21 2.673

Double bond: C6=O13

SMILES: COC(=O)COCN(C)C

Atoms in the order of the SMILES: C14, O19, C6, O13, C1, O3, C23, N21, C9, C5